## Computed conformers (isolated molecules, atoms numbered as in the SMILES, hydrogens last, machine-learned potential, ±0.4 kJ/mol)

### CC(=O)/C=C\C=C\C(=O)O

conformer	shape	ΔE (kJ/mol)
1	C1-C2-C4-C5 -179°; C4-C5-C6-C7 179°; C6-C7-C8-O9 179°; C7-C8-O10-H18 179°	0.00
2	C1-C2-C4-C5 177°; C4-C5-C6-C7 -180°; C6-C7-C8-O9 0°; C7-C8-O10-H18 -180°	0.85
3	C1-C2-C4-C5 1°; C4-C5-C6-C7 180°; C6-C7-C8-O9 0°; C7-C8-O10-H18 -180°	5.22
4	C1-C2-C4-C5 -1°; C4-C5-C6-C7 180°; C6-C7-C8-O9 180°; C7-C8-O10-H18 -180°	7.18
5	C1-C2-C4-C5 -61°; C4-C5-C6-C7 -36°; C6-C7-C8-O9 0°; C7-C8-O10-H18 -180°	20.81

18
CC(=O)/C=C\C=C\C(=O)O conformer 1, 0.00 kJ/mol
C 2.486 2.384 -0.842
C 1.491 1.271 -0.637
O 1.496 0.277 -1.336
C 0.522 1.487 0.470
C -0.452 0.641 0.859
C -0.761 -0.657 0.290
C -1.759 -1.402 0.794
C -2.125 -2.733 0.283
O -3.009 -3.410 0.749
O -1.375 -3.135 -0.763
H 3.155 2.133 -1.659
H 1.959 3.313 -1.064
H 3.056 2.548 0.072
H 0.624 2.422 1.006
H -1.079 0.950 1.689
H -0.171 -1.012 -0.541
H -2.359 -1.064 1.627
H -1.699 -4.013 -0.998

18
CC(=O)/C=C\C=C\C(=O)O conformer 2, 0.85 kJ/mol
C 0.548 -0.313 3.588
C 0.338 -0.418 2.099
O 0.503 -1.465 1.504
C -0.084 0.841 1.431
C -0.288 1.021 0.111
C -0.139 0.036 -0.941
C -0.370 0.363 -2.222
C -0.213 -0.636 -3.296
O 0.119 -1.785 -3.153
O -0.492 -0.100 -4.505
H -0.383 -0.015 4.071
H 1.287 0.458 3.807
H 0.880 -1.268 3.981
H -0.233 1.691 2.085
H -0.592 2.011 -0.214
H 0.163 -0.970 -0.686
H -0.675 1.360 -2.513
H -0.368 -0.810 -5.147

18
CC(=O)/C=C\C=C\C(=O)O conformer 3, 5.22 kJ/mol
C -0.802 2.110 -1.107
C 0.195 1.613 -2.119
O 0.389 2.234 -3.148
C 0.979 0.367 -1.918
C 0.978 -0.527 -0.908
C 0.192 -0.538 0.308
C 0.315 -1.518 1.217
C -0.509 -1.495 2.441
O -1.325 -0.655 2.725
O -0.241 -2.553 3.232
H -1.230 3.036 -1.479
H -1.595 1.379 -0.953
H -0.321 2.291 -0.146
H 1.649 0.187 -2.748
H 1.659 -1.365 -1.011
H -0.521 0.245 0.517
H 1.004 -2.340 1.091
H -0.816 -2.470 4.003

18
CC(=O)/C=C\C=C\C(=O)O conformer 4, 7.18 kJ/mol
C 1.066 2.057 -0.629
C 1.455 1.974 0.824
O 2.131 2.853 1.327
C 1.042 0.846 1.696
C 0.296 -0.247 1.438
C -0.339 -0.657 0.202
C -1.051 -1.795 0.130
C -1.717 -2.261 -1.097
O -2.350 -3.284 -1.170
O -1.555 -1.429 -2.149
H 1.491 2.966 -1.042
H -0.018 2.080 -0.737
H 1.441 1.195 -1.180
H 1.426 0.966 2.701
H 0.140 -0.927 2.269
H -0.250 -0.053 -0.686
H -1.176 -2.445 0.984
H -2.031 -1.838 -2.882

### CC[C@H]1C[C@@H](SC)CO1

conformer	shape	ΔE (kJ/mol)
1	C1-C2-C3-C4 66°; C4-C5-S6-C7 63°	0.00
2	C1-C2-C3-C4 178°; C4-C5-S6-C7 -175°	0.46
3	C1-C2-C3-C4 -179°; C4-C5-S6-C7 -69°	1.51
4	C1-C2-C3-C4 66°; C4-C5-S6-C7 -70°	2.18
5	C1-C2-C3-C4 -179°; C4-C5-S6-C7 53°	2.89

### CC(=O)c1ccc(C2CC2)cc1Br

conformer	shape	ΔE (kJ/mol)
1	C1-C2-C4-C5 -143°; C6-C7-C8-C9 -144°	0.00
2	C1-C2-C4-C5 142°; C6-C7-C8-C9 -74°	4.97
3	C1-C2-C4-C5 140°; C6-C7-C8-C9 133°	4.97
4	C1-C2-C4-C5 141°; C6-C7-C8-C9 -61°	5.20
5	C1-C2-C4-C5 -122°; C6-C7-C8-C9 -46°	7.00

### CO[C@H]1OC[C@H](C=O)C[C@H]1NO

conformer	shape	ΔE (kJ/mol)
1	C1-O2-C3-O4 69°; C5-C6-C7-O8 -134°; C9-C10-N11-O12 -180°; C10-N11-O12-H25 122°; O2 on C3 axial; C7 on C6 axial; N11 on C10 equatorial	0.00
2	C1-O2-C3-O4 68°; C5-C6-C7-O8 -133°; C9-C10-N11-O12 -55°; C10-N11-O12-H25 -120°; O2 on C3 axial; C7 on C6 axial; N11 on C10 equatorial	4.18
3	C1-O2-C3-O4 65°; C5-C6-C7-O8 -115°; C9-C10-N11-O12 -80°; C10-N11-O12-H25 129°; O2 on C3 equatorial; C7 on C6 equatorial; N11 on C10 axial	14.39
4	C1-O2-C3-O4 65°; C5-C6-C7-O8 20°; C9-C10-N11-O12 41°; C10-N11-O12-H25 81°; O2 on C3 axial; C7 on C6 axial; N11 on C10 equatorial; hydrogen bond O12-H···O2 2.19 Å	15.33
5	C1-O2-C3-O4 67°; C5-C6-C7-O8 -2°; C9-C10-N11-O12 66°; C10-N11-O12-H25 51°; O2 on C3 equatorial; C7 on C6 equatorial; N11 on C10 axial; hydrogen bond O12-H···O4 2.11 Å	19.19

### CO[C@H]1OC[C@H](C=O)C[C@@H]1NO

conformer	shape	ΔE (kJ/mol)
1	C1-O2-C3-O4 65°; C5-C6-C7-O8 9°; C9-C10-N11-O12 48°; C10-N11-O12-H25 126°; O2 on C3 axial; C7 on C6 axial; N11 on C10 axial	0.00
2	C1-O2-C3-O4 67°; C5-C6-C7-O8 -1°; C9-C10-N11-O12 71°; C10-N11-O12-H25 -127°; O2 on C3 equatorial; C7 on C6 equatorial; N11 on C10 equatorial	0.31
3	C1-O2-C3-O4 67°; C5-C6-C7-O8 -1°; C9-C10-N11-O12 155°; C10-N11-O12-H25 77°; O2 on C3 equatorial; C7 on C6 equatorial; N11 on C10 equatorial; hydrogen bond O12-H···O2 2.16 Å	7.43
4	C1-O2-C3-O4 67°; C5-C6-C7-O8 17°; C9-C10-N11-O12 -68°; C10-N11-O12-H25 125°	11.52

### CO[C@H]1OC[C@@H](C=O)C[C@@H]1NO

conformer	shape	ΔE (kJ/mol)
1	C1-O2-C3-O4 64°; C5-C6-C7-O8 -1°; C9-C10-N11-O12 49°; C10-N11-O12-H25 125°; O2 on C3 axial; C7 on C6 equatorial; N11 on C10 axial	0.00
2	C1-O2-C3-O4 66°; C5-C6-C7-O8 -112°; C9-C10-N11-O12 176°; C10-N11-O12-H25 -124°; O2 on C3 axial; C7 on C6 equatorial; N11 on C10 axial	2.90
3	C1-O2-C3-O4 61°; C5-C6-C7-O8 -3°; C9-C10-N11-O12 -45°; C10-N11-O12-H25 -110°; O2 on C3 axial; C7 on C6 equatorial; N11 on C10 axial	11.31
4	C1-O2-C3-O4 68°; C5-C6-C7-O8 123°; C9-C10-N11-O12 -68°; C10-N11-O12-H25 124°	14.95
5	C1-O2-C3-O4 66°; C5-C6-C7-O8 -106°; C9-C10-N11-O12 74°; C10-N11-O12-H25 -127°	17.49